Reaction thermochemistry (computed, gas phase, 298.15 K, ±0.6 kcal/mol)

reaction	type	heat of reaction (kcal/mol)	Gibbs energy of reaction (kcal/mol)
COC(O)(S)C[N+](=O)[O-] + 3 hydrogen, [H][H] ⇌ COC(O)(S)CN + 2 water, O	reduction of the nitro group with hydrogen	-107.1	-103.5
COC(O)(S)C[N+](=O)[O-] + chlorine, ClCl ⇌ O=[N+]([O-])CC(O)(S)OCCl + hydrogen chloride, Cl	chlorination of a saturated carbon	-28.3	-27.5
COC(O)(S)C[N+](=O)[O-] + chlorine, ClCl ⇌ COC(O)(S)C(Cl)[N+](=O)[O-] + hydrogen chloride, Cl	chlorination of a saturated carbon	-22.5	-21.8
COC(O)(S)C[N+](=O)[O-] + methane, C ⇌ CC[N+](=O)[O-] + COC(O)S	exchange of groups with methane	6.2	3.0
COC(O)(S)C[N+](=O)[O-] + methane, C ⇌ COC(C)(O)S + nitromethane, C[N+](=O)[O-]	exchange of groups with methane	3.9	0.8
COC(O)(S)C[N+](=O)[O-] ⇌ COC(S)=C[N+](=O)[O-] + water, O	loss of water	15.6	4.6